## Reaction enthalpies from bond strengths, calculated (isolated molecules, 298.15 K, bond dissociation enthalpies in kJ/mol, ±2 kJ/mol)

C=C(C=CC#N)C(=O)OC + S (hydrogen sulfide) → C=C(C=CS)C(=O)OC + C#N (hydrogen cyanide); broken C-C in C=C(C=CC#N)C(=O)OC 557.4, S-H in S (hydrogen sulfide) 380.5; formed C-S in C=C(C=CS)C(=O)OC 366.4, C-H in C#N (hydrogen cyanide) 528.3; ΔH 937.9 - 894.7 = 43.2 kJ/mol

C=C(C=CC#N)CO + O (water) → N#CO + C=CC(=C)CO; broken C-C in C=C(C=CC#N)CO 555.0, O-H in O (water) 496.4; formed C-O in N#CO 491.9, C-H in C=CC(=C)CO 463.1; ΔH 1051.4 - 955.0 = 96.4 kJ/mol

C=C(C=CC#N)c1ccc(C(F)(F)F)cc1 + Cl (hydrogen chloride) → N#CC=CCl + C=Cc1ccc(C(F)(F)F)cc1; broken C-C in C=C(C=CC#N)c1ccc(C(F)(F)F)cc1 457.4, Cl-H in Cl (hydrogen chloride) 431.1; formed C-Cl in N#CC=CCl 400.9, C-H in C=Cc1ccc(C(F)(F)F)cc1 431.0; ΔH 888.5 - 831.9 = 56.6 kJ/mol